Enthalpies of isomers (computed, isolated molecules, 298.15 K):

C15H23F3N2O4 (±0.3 kcal/mol):

isomer: relative enthalpy (kcal/mol)
COC1(OCC(=O)N[C@@H]2C[C@@H](C)[C@H](C(F)(F)F)CN2C=O)CCC1: 0.0
COC1(OCC(=O)N[C@@H]2C[C@H](C)[C@H](C(F)(F)F)CN2C=O)CCC1: 1.5
COC1(OCC(=O)N[C@@H]2C[C@H](C)[C@@H](C(F)(F)F)CN2C=O)CCC1: 2.4
COC1(OCC(=O)N[C@@H]2C[C@@H](C)[C@@H](C(F)(F)F)CN2C=O)CCC1: 2.7

C16H20N2O6 (±1 kcal/mol):

CC(=O)[C@@]1(O)CN[C@@]2(C)OC[C@]21C(=O)O[C@@H]1CCCc2ncoc21: 0.0
COC(=O)[C@@H]1C[C@H](C(C)=O)O[C@@](COc2cncnc2)(C(C)=O)C1: 2.1

C12H24NO2P (±0.3 kcal/mol):

C[P@@](CC(C)(C)CO)[C@@H]1CC[C@@H](C(N)=O)C1: 0.0
C[P@@](CC(C)(C)CO)[C@@H]1CC[C@H](C(N)=O)C1: 0.6
C[P@@](CC(C)(C)CO)[C@H]1CC[C@H](C(N)=O)C1: 1.2
C[P@@](CC(C)(C)CO)[C@H]1CC[C@@H](C(N)=O)C1: 2.9

C3H8O2S2Si (±0.4 kcal/mol):

O=C(O)CSSC[SiH3]: 0.0
CS(=O)(=O)CC([SiH3])=S: 36.7

C9H9N7O4 (±0.9 kcal/mol):

CN(C)c1ncncc1OC(=O)c1nnn(C(=O)O)n1: 0.0
CCc1nnc(/C(=C\c2nnon2)C(=O)O)nc1NO: 74.2

C5H7NO2 (±0.18 kcal/mol):

O=C/N=C/C=C/CO: 0.0
O=C/N=C\C=C\CO: 1.5
O=C/N=C/C=C\CO: 2.4
O=C/N=C\C=C/CO: 3.5

C10H15N (±0.5 kcal/mol):

N#C[C@@H]1CCC[C@H]2CCC[C@@H]21: 0.0
N#C[C@@H]1CC[C@@H]2CCC[C@H]2C1: 0.4
CC(C)(C)Cc1ccncc1: 0.4
CCCN(C)c1ccccc1: 12.6
N#C[C@@H]1CCC[C@H]2CC[C@H]2C1: 21.8

C9H9NO4 (±0.2 kcal/mol):

O=C(COc1ccccc1)O/N=C\O: 0.0
O=C(COc1ccccc1)O/N=C/O: 3.6